Conformers (computed, gas phase, atoms numbered as in the SMILES, hydrogens last, machine-learned potential, ±0.4 kJ/mol)

NN[C@H]1COCC[C@H]1NCc1ccccc1:

conformer	shape	relative energy (kJ/mol)
1	H17-N1-N2-C3 151°; N1-N2-C3-C4 69°; C7-C8-N9-C10 -50°; C8-N9-C10-C11 -65°; N9-C10-C11-C12 132°; N2 on C3 axial; N9 on C8 equatorial	0.0
2	H17-N1-N2-C3 -35°; N1-N2-C3-C4 75°; C7-C8-N9-C10 -53°; C8-N9-C10-C11 -64°; N9-C10-C11-C12 -51°; N2 on C3 axial; N9 on C8 equatorial	0.4
3	H17-N1-N2-C3 -91°; N1-N2-C3-C4 71°; C7-C8-N9-C10 -173°; C8-N9-C10-C11 179°; N9-C10-C11-C12 -46°; N2 on C3 axial; N9 on C8 equatorial	1.0
4	H17-N1-N2-C3 159°; N1-N2-C3-C4 170°; C7-C8-N9-C10 -81°; C8-N9-C10-C11 -173°; N9-C10-C11-C12 129°; N2 on C3 equatorial; N9 on C8 axial	2.9
5	H17-N1-N2-C3 -155°; N1-N2-C3-C4 167°; C7-C8-N9-C10 -75°; C8-N9-C10-C11 -56°; N9-C10-C11-C12 -70°; N2 on C3 axial; N9 on C8 equatorial	4.4

NN[C@H]1COCC[C@H]2SCC[C@H]([C@@H](O)[C@H]3NCCO3)N[C@@H]21:

conformer	shape	relative energy (kJ/mol)
1	H22-N1-N2-C3 -85°; N1-N2-C3-C4 75°; C11-C12-C13-O14 -62°; C12-C13-O14-H39 175°; C12-C13-C15-N16 66°; hydrogen bond N2-H···N20 2.13 Å; hydrogen bond O14-H···O19 2.21 Å	0.0
2	H22-N1-N2-C3 85°; N1-N2-C3-C4 67°; C11-C12-C13-O14 169°; C12-C13-O14-H39 158°; C12-C13-C15-N16 86°; hydrogen bond O14-H···O19 1.99 Å	1.7
3	H22-N1-N2-C3 -97°; N1-N2-C3-C4 157°; C11-C12-C13-O14 170°; C12-C13-O14-H39 64°; C12-C13-C15-N16 -52°; hydrogen bond N1-H···N20 2.16 Å	2.0
4	H22-N1-N2-C3 -90°; N1-N2-C3-C4 -57°; C11-C12-C13-O14 51°; C12-C13-O14-H39 175°; C12-C13-C15-N16 -161°; hydrogen bond N1-H···O19 2.07 Å; hydrogen bond O14-H···N16 2.16 Å	5.5
5	H22-N1-N2-C3 -33°; N1-N2-C3-C4 72°; C11-C12-C13-O14 57°; C12-C13-O14-H39 177°; C12-C13-C15-N16 -154°	7.5

NN[C@H]1COCC[C@H]2SCC[C@@H]([C@@H](O)[C@@H]3NCCO3)N[C@@H]21:

conformer	shape	relative energy (kJ/mol)
1	H22-N1-N2-C3 -151°; N1-N2-C3-C4 74°; C11-C12-C13-O14 -175°; C12-C13-O14-H39 170°; C12-C13-C15-N16 -55°; hydrogen bond N2-H···O14 2.07 Å; hydrogen bond O14-H···O19 2.16 Å	0.0
2	H22-N1-N2-C3 31°; N1-N2-C3-C4 75°; C11-C12-C13-O14 -174°; C12-C13-O14-H39 176°; C12-C13-C15-N16 -57°; hydrogen bond N2-H···O14 2.05 Å; hydrogen bond O14-H···O19 2.23 Å	0.9
3	H22-N1-N2-C3 -36°; N1-N2-C3-C4 138°; C11-C12-C13-O14 82°; C12-C13-O14-H39 51°; C12-C13-C15-N16 -86°	8.5
4	H22-N1-N2-C3 -144°; N1-N2-C3-C4 -62°; C11-C12-C13-O14 66°; C12-C13-O14-H39 30°; C12-C13-C15-N16 -88°; hydrogen bond O14-H···N20 2.19 Å; hydrogen bond N20-H···N16 2.26 Å	25.3
5	H22-N1-N2-C3 73°; N1-N2-C3-C4 142°; C11-C12-C13-O14 156°; C12-C13-O14-H39 -56°; C12-C13-C15-N16 -180°; hydrogen bond N1-H···N20 2.24 Å	25.8